Heats of reaction, calculated (gas phase, 298.15 K, machine-learned potential, ±0.03 eV):

reaction	ΔH (eV)	Gibbs energy of reaction (eV)	log10 K
COC(=O)C1=CC2C=CCC1C2 + hydrogen bromide, Br → COC(=O)C1C2CC=CC(C2)C1Br	-0.772	-0.292	4.9
COC(=O)C1=CC2C=CCC1C2 + chlorine, ClCl → COC(=O)C1=CC2C=CCC1(Cl)C2 + hydrogen chloride, Cl	-1.319	-1.282	21.7